Conformers (calculated, isolated molecules, atoms numbered as in the SMILES, hydrogens last, ±0.1 kcal/mol):

CC(=O)C/N=C/C=C\c1ccccc1:

conformer  shape                                                                     energy above the lowest (kcal/mol)
1          C1-C2-C4-N5 33°; C2-C4-N5-C6 125°; N5-C6-C7-C8 173°; C7-C8-C9-C10 -41°    0.00
2          C1-C2-C4-N5 -155°; C2-C4-N5-C6 -73°; N5-C6-C7-C8 -168°; C7-C8-C9-C10 38°  0.21

CC(=O)C/N=C\C=C\c1ccccc1:

conformer  shape                                                                    energy above the lowest (kcal/mol)
1          C1-C2-C4-N5 65°; C2-C4-N5-C6 80°; N5-C6-C7-C8 179°; C7-C8-C9-C10 -10°    0.00
2          C1-C2-C4-N5 64°; C2-C4-N5-C6 78°; N5-C6-C7-C8 -179°; C7-C8-C9-C10 -9°    0.01
3          C1-C2-C4-N5 14°; C2-C4-N5-C6 -177°; N5-C6-C7-C8 178°; C7-C8-C9-C10 173°  0.25